Bond lengths and angles, calculated (gas phase, atoms numbered as in the SMILES, hydrogens last)

C=C(/C=N/O)[C@H]1CC[C@H](OCC(F)F)[C@H](N)N(CC)C1

{"bond": "C1=C2", "length_angstrom": 1.342}
{"bond": "C2-C3", "length_angstrom": 1.461}
{"bond": "C3=N4", "length_angstrom": 1.279}
{"bond": "N4-O5", "length_angstrom": 1.400}
{"bond": "C2-C6", "length_angstrom": 1.512}
{"bond": "C6-C7", "length_angstrom": 1.528}
{"bond": "C7-C8", "length_angstrom": 1.526}
{"bond": "C8-C9", "length_angstrom": 1.518}
{"bond": "C9-O10", "length_angstrom": 1.430}
{"bond": "O10-C11", "length_angstrom": 1.402}
{"bond": "C11-C12", "length_angstrom": 1.506}
{"bond": "C12-F13", "length_angstrom": 1.359}
{"bond": "C12-F14", "length_angstrom": 1.355}
{"bond": "C9-C15", "length_angstrom": 1.526}
{"bond": "C15-N16", "length_angstrom": 1.460}
{"bond": "C15-N17", "length_angstrom": 1.456}
{"bond": "N17-C18", "length_angstrom": 1.463}
{"bond": "C18-C19", "length_angstrom": 1.520}
{"bond": "N17-C20", "length_angstrom": 1.463}
{"bond": "C20-C6", "length_angstrom": 1.538}

{"angle": "C1-C2-C3", "value_degrees": 117.5}
{"angle": "C1-C2-C6", "value_degrees": 124.1}
{"angle": "C3-C2-C6", "value_degrees": 118.4}
{"angle": "C2-C3-N4", "value_degrees": 120.9}
{"angle": "C3-N4-O5", "value_degrees": 110.3}
{"angle": "C2-C6-C7", "value_degrees": 113.1}
{"angle": "C2-C6-C20", "value_degrees": 107.4}
{"angle": "C7-C6-C20", "value_degrees": 113.5}
{"angle": "C6-C7-C8", "value_degrees": 112.2}
{"angle": "C7-C8-C9", "value_degrees": 114.8}
{"angle": "C8-C9-O10", "value_degrees": 111.1}
{"angle": "C8-C9-C15", "value_degrees": 116.5}
{"angle": "O10-C9-C15", "value_degrees": 104.4}
{"angle": "C9-O10-C11", "value_degrees": 114.4}

C=C(/C=N/O)[C@H]1CC[C@H](OCC(F)F)[C@@H](N)N(CC)C1

{"bond": "C1=C2", "length_angstrom": 1.342}
{"bond": "C2-C3", "length_angstrom": 1.460}
{"bond": "C3=N4", "length_angstrom": 1.279}
{"bond": "N4-O5", "length_angstrom": 1.400}
{"bond": "C2-C6", "length_angstrom": 1.511}
{"bond": "C6-C7", "length_angstrom": 1.532}
{"bond": "C7-C8", "length_angstrom": 1.525}
{"bond": "C8-C9", "length_angstrom": 1.521}
{"bond": "C9-O10", "length_angstrom": 1.428}
{"bond": "O10-C11", "length_angstrom": 1.402}
{"bond": "C11-C12", "length_angstrom": 1.506}
{"bond": "C12-F13", "length_angstrom": 1.357}
{"bond": "C12-F14", "length_angstrom": 1.358}
{"bond": "C9-C15", "length_angstrom": 1.537}
{"bond": "C15-N16", "length_angstrom": 1.453}
{"bond": "C15-N17", "length_angstrom": 1.461}
{"bond": "N17-C18", "length_angstrom": 1.474}
{"bond": "C18-C19", "length_angstrom": 1.524}
{"bond": "N17-C20", "length_angstrom": 1.468}
{"bond": "C20-C6", "length_angstrom": 1.530}

{"angle": "C1-C2-C3", "value_degrees": 118.0}
{"angle": "C1-C2-C6", "value_degrees": 123.7}
{"angle": "C3-C2-C6", "value_degrees": 118.2}
{"angle": "C2-C3-N4", "value_degrees": 120.9}
{"angle": "C3-N4-O5", "value_degrees": 110.3}
{"angle": "C2-C6-C7", "value_degrees": 109.6}
{"angle": "C2-C6-C20", "value_degrees": 113.9}
{"angle": "C7-C6-C20", "value_degrees": 112.9}
{"angle": "C6-C7-C8", "value_degrees": 113.2}
{"angle": "C7-C8-C9", "value_degrees": 112.2}
{"angle": "C8-C9-O10", "value_degrees": 110.6}
{"angle": "C8-C9-C15", "value_degrees": 118.9}
{"angle": "O10-C9-C15", "value_degrees": 103.3}
{"angle": "C9-O10-C11", "value_degrees": 114.9}

C=C(/C=N\O)Oc1ccc2c(C(C)=O)[nH]nc2c1

{"bond": "C1=C2", "length_angstrom": 1.334}
{"bond": "C2-C3", "length_angstrom": 1.466}
{"bond": "C3=N4", "length_angstrom": 1.281}
{"bond": "N4-O5", "length_angstrom": 1.393}
{"bond": "C2-O6", "length_angstrom": 1.389}
{"bond": "O6-C7", "length_angstrom": 1.372}
{"bond": "C7:C8", "length_angstrom": 1.425}
{"bond": "C8:C9", "length_angstrom": 1.367}
{"bond": "C9:C10", "length_angstrom": 1.417}
{"bond": "C10:C11", "length_angstrom": 1.402}
{"bond": "C11-C12", "length_angstrom": 1.466}
{"bond": "C12-C13", "length_angstrom": 1.502}
{"bond": "C12=O14", "length_angstrom": 1.219}
{"bond": "C11:N15", "length_angstrom": 1.350}
{"bond": "N15:N16", "length_angstrom": 1.328}
{"bond": "N16:C17", "length_angstrom": 1.350}
{"bond": "C17:C18", "length_angstrom": 1.415}
{"bond": "C18:C7", "length_angstrom": 1.368}
{"bond": "C17:C10", "length_angstrom": 1.423}

{"angle": "C1-C2-C3", "value_degrees": 129.3}
{"angle": "C1-C2-O6", "value_degrees": 118.2}
{"angle": "C3-C2-O6", "value_degrees": 112.3}
{"angle": "C2-C3-N4", "value_degrees": 131.0}
{"angle": "C3-N4-O5", "value_degrees": 113.0}
{"angle": "C2-O6-C7", "value_degrees": 116.7}
{"angle": "O6-C7-C8", "value_degrees": 113.8}
{"angle": "O6-C7-C18", "value_degrees": 123.8}
{"angle": "C8-C7-C18", "value_degrees": 122.4}
{"angle": "C7-C8-C9", "value_degrees": 121.4}
{"angle": "C8-C9-C10", "value_degrees": 118.2}
{"angle": "C9-C10-C11", "value_degrees": 136.3}
{"angle": "C9-C10-C17", "value_degrees": 119.5}
{"angle": "C11-C10-C17", "value_degrees": 104.1}

C=C(/C=N/O)c1cc(C)c(F)c2c1O[C@H](CCc1nnon1)C2

{"bond": "C1=C2", "length_angstrom": 1.342}
{"bond": "C2-C3", "length_angstrom": 1.460}
{"bond": "C3=N4", "length_angstrom": 1.279}
{"bond": "N4-O5", "length_angstrom": 1.392}
{"bond": "C2-C6", "length_angstrom": 1.480}
{"bond": "C6:C7", "length_angstrom": 1.401}
{"bond": "C7:C8", "length_angstrom": 1.393}
{"bond": "C8-C9", "length_angstrom": 1.501}
{"bond": "C8:C10", "length_angstrom": 1.392}
{"bond": "C10-F11", "length_angstrom": 1.347}
{"bond": "C10:C12", "length_angstrom": 1.375}
{"bond": "C12:C13", "length_angstrom": 1.388}
{"bond": "C13-O14", "length_angstrom": 1.363}
{"bond": "O14-C15", "length_angstrom": 1.448}
{"bond": "C15-C16", "length_angstrom": 1.518}
{"bond": "C16-C17", "length_angstrom": 1.528}
{"bond": "C17-C18", "length_angstrom": 1.483}
{"bond": "C18:N19", "length_angstrom": 1.385}
{"bond": "N19:N20", "length_angstrom": 1.257}
{"bond": "N20:O21", "length_angstrom": 1.377}
{"bond": "O21:N22", "length_angstrom": 1.361}
{"bond": "C15-C23", "length_angstrom": 1.540}
{"bond": "C13:C6", "length_angstrom": 1.387}
{"bond": "N22:C18", "length_angstrom": 1.299}
{"bond": "C23-C12", "length_angstrom": 1.499}

{"angle": "C1-C2-C3", "value_degrees": 118.9}
{"angle": "C1-C2-C6", "value_degrees": 121.3}
{"angle": "C3-C2-C6", "value_degrees": 119.7}
{"angle": "C2-C3-N4", "value_degrees": 121.0}
{"angle": "C3-N4-O5", "value_degrees": 110.5}
{"angle": "C2-C6-C7", "value_degrees": 120.8}
{"angle": "C2-C6-C13", "value_degrees": 123.1}
{"angle": "C7-C6-C13", "value_degrees": 116.1}
{"angle": "C6-C7-C8", "value_degrees": 123.5}
{"angle": "C7-C8-C9", "value_degrees": 122.5}
{"angle": "C7-C8-C10", "value_degrees": 116.9}
{"angle": "C9-C8-C10", "value_degrees": 120.6}
{"angle": "C8-C10-F11", "value_degrees": 118.9}
{"angle": "C8-C10-C12", "value_degrees": 122.1}

C=C(/C=N\O)c1cc(C)c(F)c2c1O[C@H](CCc1nnon1)C2

{"bond": "C1=C2", "length_angstrom": 1.343}
{"bond": "C2-C3", "length_angstrom": 1.477}
{"bond": "C3=N4", "length_angstrom": 1.279}
{"bond": "N4-O5", "length_angstrom": 1.392}
{"bond": "C2-C6", "length_angstrom": 1.478}
{"bond": "C6:C7", "length_angstrom": 1.402}
{"bond": "C7:C8", "length_angstrom": 1.393}
{"bond": "C8-C9", "length_angstrom": 1.501}
{"bond": "C8:C10", "length_angstrom": 1.393}
{"bond": "C10-F11", "length_angstrom": 1.347}
{"bond": "C10:C12", "length_angstrom": 1.375}
{"bond": "C12:C13", "length_angstrom": 1.388}
{"bond": "C13-O14", "length_angstrom": 1.360}
{"bond": "O14-C15", "length_angstrom": 1.451}
{"bond": "C15-C16", "length_angstrom": 1.521}
{"bond": "C16-C17", "length_angstrom": 1.534}
{"bond": "C17-C18", "length_angstrom": 1.484}
{"bond": "C18:N19", "length_angstrom": 1.386}
{"bond": "N19:N20", "length_angstrom": 1.256}
{"bond": "N20:O21", "length_angstrom": 1.379}
{"bond": "O21:N22", "length_angstrom": 1.361}
{"bond": "C15-C23", "length_angstrom": 1.542}
{"bond": "C13:C6", "length_angstrom": 1.388}
{"bond": "N22:C18", "length_angstrom": 1.298}
{"bond": "C23-C12", "length_angstrom": 1.501}

{"angle": "C1-C2-C3", "value_degrees": 117.0}
{"angle": "C1-C2-C6", "value_degrees": 120.2}
{"angle": "C3-C2-C6", "value_degrees": 122.7}
{"angle": "C2-C3-N4", "value_degrees": 130.3}
{"angle": "C3-N4-O5", "value_degrees": 113.0}
{"angle": "C2-C6-C7", "value_degrees": 121.6}
{"angle": "C2-C6-C13", "value_degrees": 122.6}
{"angle": "C7-C6-C13", "value_degrees": 115.8}
{"angle": "C6-C7-C8", "value_degrees": 123.6}
{"angle": "C7-C8-C9", "value_degrees": 122.4}
{"angle": "C7-C8-C10", "value_degrees": 117.1}
{"angle": "C9-C8-C10", "value_degrees": 120.5}
{"angle": "C8-C10-F11", "value_degrees": 118.9}
{"angle": "C8-C10-C12", "value_degrees": 122.0}

C=C(/C=N\O)c1cc(N(c2cccc(C(N)=O)c2)[C@H](O)F)nnn1

{"bond": "C1=C2", "length_angstrom": 1.340}
{"bond": "C2-C3", "length_angstrom": 1.480}
{"bond": "C3=N4", "length_angstrom": 1.282}
{"bond": "N4-O5", "length_angstrom": 1.383}
{"bond": "C2-C6", "length_angstrom": 1.477}
{"bond": "C6:C7", "length_angstrom": 1.374}
{"bond": "C7:C8", "length_angstrom": 1.393}
{"bond": "C8-N9", "length_angstrom": 1.381}
{"bond": "N9-C10", "length_angstrom": 1.419}
{"bond": "C10:C11", "length_angstrom": 1.394}
{"bond": "C11:C12", "length_angstrom": 1.391}
{"bond": "C12:C13", "length_angstrom": 1.389}
{"bond": "C13:C14", "length_angstrom": 1.396}
{"bond": "C14-C15", "length_angstrom": 1.494}
{"bond": "C15-N16", "length_angstrom": 1.351}
{"bond": "C15=O17", "length_angstrom": 1.224}
{"bond": "C14:C18", "length_angstrom": 1.390}
{"bond": "N9-C19", "length_angstrom": 1.449}
{"bond": "C19-O20", "length_angstrom": 1.348}
{"bond": "C19-F21", "length_angstrom": 1.395}
{"bond": "C8:N22", "length_angstrom": 1.339}
{"bond": "N22:N23", "length_angstrom": 1.327}
{"bond": "N23:N24", "length_angstrom": 1.303}
{"bond": "N24:C6", "length_angstrom": 1.354}
{"bond": "C18:C10", "length_angstrom": 1.393}

{"angle": "C1-C2-C3", "value_degrees": 119.5}
{"angle": "C1-C2-C6", "value_degrees": 120.6}
{"angle": "C3-C2-C6", "value_degrees": 119.8}
{"angle": "C2-C3-N4", "value_degrees": 128.6}
{"angle": "C3-N4-O5", "value_degrees": 112.7}
{"angle": "C2-C6-C7", "value_degrees": 121.9}
{"angle": "C2-C6-N24", "value_degrees": 116.7}
{"angle": "C7-C6-N24", "value_degrees": 121.3}
{"angle": "C6-C7-C8", "value_degrees": 116.0}
{"angle": "C7-C8-N9", "value_degrees": 122.5}
{"angle": "C7-C8-N22", "value_degrees": 120.4}
{"angle": "N9-C8-N22", "value_degrees": 117.1}
{"angle": "C8-N9-C10", "value_degrees": 119.7}
{"angle": "C8-N9-C19", "value_degrees": 121.3}